Calculated bond strengths (gas phase, 298.15 K, machine-learned potential, ±2 kJ/mol):

NC(=O)c1cccc(C=CCF)c1:

bond  radicals formed                                 bond dissociation enthalpy (kJ/mol)
C-H   NC(=O)c1cccc(C=C[CH]F)c1 + hydrogen atom ([H])  334
C-F   [CH2]C=Cc1cccc(C(N)=O)c1 + fluorine atom ([F])  388
C-N   amino radical ([NH2]) + O=[C]c1cccc(C=CCF)c1    411
C-C   N[C]=O + FCC=Cc1c[c]ccc1                        421
C-C   [CH]=Cc1cccc(C(N)=O)c1 + [CH2]F                 428
C-H   NC(=O)c1cccc([C]=CCF)c1 + hydrogen atom ([H])   438
C-H   NC(=O)c1cccc(C=[C]CF)c1 + hydrogen atom ([H])   461
C-H   NC(=O)c1[c]c(C=CCF)ccc1 + hydrogen atom ([H])   463
N-H   [NH]C(=O)c1cccc(C=CCF)c1 + hydrogen atom ([H])  463
C-H   NC(=O)c1[c]ccc(C=CCF)c1 + hydrogen atom ([H])   465
C-H   NC(=O)c1cc[c]c(C=CCF)c1 + hydrogen atom ([H])   471
C-H   NC(=O)c1c[c]cc(C=CCF)c1 + hydrogen atom ([H])   472
C-C   NC(=O)c1c[c]ccc1 + [CH]=CCF                     491

NC(=O)c1cccc(C=CCS)c1:

bond  radicals formed                                     bond dissociation enthalpy (kJ/mol)
C-S   [CH2]C=Cc1cccc(C(N)=O)c1 + sulfanyl radical ([SH])  235
C-H   NC(=O)c1cccc(C=C[CH]S)c1 + hydrogen atom ([H])      331
S-H   NC(=O)c1cccc(C=CC[S])c1 + hydrogen atom ([H])       367
C-C   [CH]=Cc1cccc(C(N)=O)c1 + [CH2]S                     399
C-N   amino radical ([NH2]) + O=[C]c1cccc(C=CCS)c1        411
C-C   N[C]=O + SCC=Cc1c[c]ccc1                            421
C-H   NC(=O)c1cccc([C]=CCS)c1 + hydrogen atom ([H])       438
C-H   NC(=O)c1cccc(C=[C]CS)c1 + hydrogen atom ([H])       459
C-H   NC(=O)c1[c]c(C=CCS)ccc1 + hydrogen atom ([H])       461
N-H   [NH]C(=O)c1cccc(C=CCS)c1 + hydrogen atom ([H])      462
C-H   NC(=O)c1[c]ccc(C=CCS)c1 + hydrogen atom ([H])       465
C-H   NC(=O)c1cc[c]c(C=CCS)c1 + hydrogen atom ([H])       470
C-H   NC(=O)c1c[c]cc(C=CCS)c1 + hydrogen atom ([H])       472
C-C   NC(=O)c1c[c]ccc1 + [CH]=CCS                         491

NC(=O)c1cccc(C=CC[N+](=O)[O-])c1:

bond  radicals formed                                            bond dissociation enthalpy (kJ/mol)
C-N   [CH2]C=Cc1cccc(C(N)=O)c1 + O=[N+][O-]                      177
C-H   NC(=O)c1cccc(C=C[CH][N+](=O)[O-])c1 + hydrogen atom ([H])  336
C-N   amino radical ([NH2]) + O=[C]c1cccc(C=CC[N+](=O)[O-])c1    416
C-C   N[C]=O + O=[N+]([O-])CC=Cc1c[c]ccc1                        424
C-C   [CH]=Cc1cccc(C(N)=O)c1 + [CH2][N+](=O)[O-]                 425
C-H   NC(=O)c1cccc([C]=CC[N+](=O)[O-])c1 + hydrogen atom ([H])   439
C-H   NC(=O)c1[c]c(C=CC[N+](=O)[O-])ccc1 + hydrogen atom ([H])   459
C-H   NC(=O)c1cccc(C=[C]C[N+](=O)[O-])c1 + hydrogen atom ([H])   465
N-H   [NH]C(=O)c1cccc(C=CC[N+](=O)[O-])c1 + hydrogen atom ([H])  467
C-H   NC(=O)c1[c]ccc(C=CC[N+](=O)[O-])c1 + hydrogen atom ([H])   469
C-H   NC(=O)c1c[c]cc(C=CC[N+](=O)[O-])c1 + hydrogen atom ([H])   472
C-H   NC(=O)c1cc[c]c(C=CC[N+](=O)[O-])c1 + hydrogen atom ([H])   474
C-C   NC(=O)c1c[c]ccc1 + [CH]=CC[N+](=O)[O-]                     496

NC(=O)c1cccc(C=CCc2ccccc2)c1:

bond  radicals formed                                          bond dissociation enthalpy (kJ/mol)
C-H   NC(=O)c1cccc(C=C[CH]c2ccccc2)c1 + hydrogen atom ([H])    329
C-C   [CH2]C=Cc1cccc(C(N)=O)c1 + phenyl radical ([c]1ccccc1)   352
C-C   [CH]=Cc1cccc(C(N)=O)c1 + benzyl radical ([CH2]c1ccccc1)  374
C-N   amino radical ([NH2]) + O=[C]c1cccc(C=CCc2ccccc2)c1      410
C-C   N[C]=O + [c]1cccc(C=CCc2ccccc2)c1                        421
C-H   NC(=O)c1cccc([C]=CCc2ccccc2)c1 + hydrogen atom ([H])     437
C-H   NC(=O)c1cccc(C=[C]Cc2ccccc2)c1 + hydrogen atom ([H])     451
C-H   NC(=O)c1[c]c(C=CCc2ccccc2)ccc1 + hydrogen atom ([H])     455
N-H   [NH]C(=O)c1cccc(C=CCc2ccccc2)c1 + hydrogen atom ([H])    462
C-H   NC(=O)c1[c]ccc(C=CCc2ccccc2)c1 + hydrogen atom ([H])     465
C-H   NC(=O)c1cccc(C=CCc2c[c]ccc2)c1 + hydrogen atom ([H])     471
C-H   NC(=O)c1cccc(C=CCc2[c]cccc2)c1 + hydrogen atom ([H])     471
C-H   NC(=O)c1c[c]cc(C=CCc2ccccc2)c1 + hydrogen atom ([H])     471
C-H   NC(=O)c1cccc(C=CCc2cc[c]cc2)c1 + hydrogen atom ([H])     473
C-H   NC(=O)c1cc[c]c(C=CCc2ccccc2)c1 + hydrogen atom ([H])     473
C-C   NC(=O)c1c[c]ccc1 + [CH]=CCc1ccccc1                       492

NCC=Cc1cccc(C(N)=O)c1:

bond  radicals formed                                   bond dissociation enthalpy (kJ/mol)
C-N   amino radical ([NH2]) + [CH2]C=Cc1cccc(C(N)=O)c1  279
C-H   N[CH]C=Cc1cccc(C(N)=O)c1 + hydrogen atom ([H])    306
C-C   [CH2]N + [CH]=Cc1cccc(C(N)=O)c1                   392
C-N   NCC=Cc1cccc([C]=O)c1 + amino radical ([NH2])      410
N-H   [NH]CC=Cc1cccc(C(N)=O)c1 + hydrogen atom ([H])    418
C-C   NCC=Cc1c[c]ccc1 + N[C]=O                          421
C-H   NCC=[C]c1cccc(C(N)=O)c1 + hydrogen atom ([H])     438
C-H   NC[C]=Cc1cccc(C(N)=O)c1 + hydrogen atom ([H])     455
C-H   NCC=Cc1[c]c(C(N)=O)ccc1 + hydrogen atom ([H])     458
N-H   [NH]C(=O)c1cccc(C=CCN)c1 + hydrogen atom ([H])    462
C-H   NCC=Cc1cc[c]c(C(N)=O)c1 + hydrogen atom ([H])     465
C-H   NCC=Cc1[c]ccc(C(N)=O)c1 + hydrogen atom ([H])     470
C-H   NCC=Cc1c[c]cc(C(N)=O)c1 + hydrogen atom ([H])     472
C-C   [CH]=CCN + NC(=O)c1c[c]ccc1                       490

NCC=Cc1cccc(C2CC2)c1:

bond  radicals formed                                  bond dissociation enthalpy (kJ/mol)
C-N   amino radical ([NH2]) + [CH2]C=Cc1cccc(C2CC2)c1  281
C-H   N[CH]C=Cc1cccc(C2CC2)c1 + hydrogen atom ([H])    310
C-C   [CH2]N + [CH]=Cc1cccc(C2CC2)c1                   391
C-H   NCC=Cc1cccc([C]2CC2)c1 + hydrogen atom ([H])     408
N-H   [NH]CC=Cc1cccc(C2CC2)c1 + hydrogen atom ([H])    422
C-H   NCC=[C]c1cccc(C2CC2)c1 + hydrogen atom ([H])     430
C-H   NC[C]=Cc1cccc(C2CC2)c1 + hydrogen atom ([H])     451
C-H   NCC=Cc1cccc(C2[CH]C2)c1 + hydrogen atom ([H])    452
C-H   NCC=Cc1[c]c(C2CC2)ccc1 + hydrogen atom ([H])     469
C-H   NCC=Cc1cc[c]c(C2CC2)c1 + hydrogen atom ([H])     470
C-C   NCC=Cc1c[c]ccc1 + [CH]1CC1                       470
C-H   NCC=Cc1c[c]cc(C2CC2)c1 + hydrogen atom ([H])     471
C-H   NCC=Cc1[c]ccc(C2CC2)c1 + hydrogen atom ([H])     474
C-C   [CH]=CCN + [c]1cccc(C2CC2)c1                     487

NCC=Cc1cccc(CO)c1:

bond  radicals formed                                 bond dissociation enthalpy (kJ/mol)
C-N   amino radical ([NH2]) + [CH2]C=Cc1cccc(CO)c1    279
C-H   N[CH]C=Cc1cccc(CO)c1 + hydrogen atom ([H])      306
C-O   [CH2]c1cccc(C=CCN)c1 + hydroxyl radical ([OH])  340
C-H   NCC=Cc1cccc([CH]O)c1 + hydrogen atom ([H])      348
C-C   [CH2]N + [CH]=Cc1cccc(CO)c1                     396
C-C   NCC=Cc1c[c]ccc1 + [CH2]O                        415
N-H   [NH]CC=Cc1cccc(CO)c1 + hydrogen atom ([H])      423
C-H   NCC=[C]c1cccc(CO)c1 + hydrogen atom ([H])       435
O-H   NCC=Cc1cccc(C[O])c1 + hydrogen atom ([H])       439
C-H   NC[C]=Cc1cccc(CO)c1 + hydrogen atom ([H])       458
C-H   NCC=Cc1[c]c(CO)ccc1 + hydrogen atom ([H])       469
C-H   NCC=Cc1[c]ccc(CO)c1 + hydrogen atom ([H])       470
C-H   NCC=Cc1c[c]cc(CO)c1 + hydrogen atom ([H])       471
C-H   NCC=Cc1cc[c]c(CO)c1 + hydrogen atom ([H])       473
C-C   [CH]=CCN + OCc1c[c]ccc1                         488

NCC=Cc1cccc(F)c1:

bond  radicals formed                              bond dissociation enthalpy (kJ/mol)
C-N   amino radical ([NH2]) + [CH2]C=Cc1cccc(F)c1  278
C-H   N[CH]C=Cc1cccc(F)c1 + hydrogen atom ([H])    305
C-C   [CH2]N + [CH]=Cc1cccc(F)c1                   392
N-H   [NH]CC=Cc1cccc(F)c1 + hydrogen atom ([H])    419
C-H   NCC=[C]c1cccc(F)c1 + hydrogen atom ([H])     432
C-H   NC[C]=Cc1cccc(F)c1 + hydrogen atom ([H])     451
C-H   NCC=Cc1c[c]cc(F)c1 + hydrogen atom ([H])     472
C-H   NCC=Cc1[c]ccc(F)c1 + hydrogen atom ([H])     473
C-H   NCC=Cc1[c]c(F)ccc1 + hydrogen atom ([H])     480
C-H   NCC=Cc1cc[c]c(F)c1 + hydrogen atom ([H])     483
C-C   [CH]=CCN + Fc1c[c]ccc1                       489
C-F   NCC=Cc1c[c]ccc1 + fluorine atom ([F])        529